## Enthalpies of isomers, calculated (gas phase, 298.15 K)

### C5H5ClF3N (±0.2 kcal/mol)

isomer: ΔH relative to the lowest isomer listed (kcal/mol)
- FC(F)(F)/N=C/C=C/CCl: 0.0
- FC(F)(F)/N=C/C=C\CCl: 1.3
- FC(F)(F)/N=C\C=C\CCl: 2.4
- FC(F)(F)/N=C\C=C/CCl: 5.1

### C5H11BrO2Si (±0.4 kcal/mol)

- O=C(O)C[C@@H](Br)CC[SiH3]: 0.0
- C[C@@H](CBr)OC(=O)C[SiH3]: 5.0
- CC(=O)O[C@@H](Br)CC[SiH3]: 7.4
- C[C@@H](C[SiH3])OC(=O)CBr: 10.0